## Computed tautomeric equilibria (isolated molecules, 298.15 K, ±0.6 kcal/mol)

tautomer A,tautomer B,ΔH (A to B) (kcal/mol),ΔG (A to B) (kcal/mol)
COc1cc(OC(C)=O)ccn1,C=C(O)Oc1ccnc(OC)c1,24.6,25.1
C#CC(Br)NC(=O)c1ccccc1,C#CC(Br)N=C(O)c1ccccc1,11.9,12.1
CC(C)C1CC([N+](=O)[O-])CCC1=O,CC(C)C1CC(=[N+]([O-])O)CCC1=O,11.3,10.9
CC(C)C1CC([N+](=O)[O-])CCC1=O,CC(C)C1CC([N+](=O)[O-])CC=C1O,8.9,8.5
CC(C)C1CC([N+](=O)[O-])CCC1=O,CC(C)C1=C(O)CCC(=[N+]([O-])O)C1,20.1,19.4
CC(C)C1CC([N+](=O)[O-])CCC1=O,CC(C)C1CC(=[N+]([O-])O)CC=C1O,20.1,19.8